# Computed proton affinities (isolated molecules, 298.15 K, from a machine-learned potential, ±0.6 kcal/mol)

## CC1(C(N)=O)CCCC(O)(S(=O)(=O)CS(N)(=O)=O)OC1Br

| ion formed | atom | proton affinity (kcal/mol) |
| --- | --- | --- |
| CC1(C(N)=[OH+])CCCC(O)(S(=O)(=O)CS(N)(=O)=O)OC1Br | O | 216.8 |
| CC1(C(N)=O)CCCC(O)(S(=O)(=O)CS(N)(=O)=[OH+])OC1Br | O | 197.8 |

## N#Cc1csc(C#N)n1

| ion formed | atom | proton affinity (kcal/mol) |
| --- | --- | --- |
| N#Cc1csc(C#N)[nH+]1 | N | 189.1 |
| N#Cc1nc(C#[NH+])cs1 | N | 182.0 |
| N#Cc1csc(C#[NH+])n1 | N | 177.8 |

## C=CCOc1cccc(C(C)=O)c1

| ion formed | atom | proton affinity (kcal/mol) |
| --- | --- | --- |
| C=CCOc1cccc(C(C)=[OH+])c1 | O | 207.5 |
| C=CC[OH+]c1cccc(C(C)=O)c1 | O | 191.3 |

## C=Cc1cccc(NC(=O)COC(C)=O)c1

| ion formed | atom | proton affinity (kcal/mol) |
| --- | --- | --- |
| C=Cc1cccc(NC(=[OH+])COC(C)=O)c1 | O | 215.6 |

## C=CC(N)C(=O)NCOC(C)=O

| ion formed | atom | proton affinity (kcal/mol) |
| --- | --- | --- |
| C=CC([NH3+])C(=O)NCOC(C)=O | N | 225.9 |
| C=CC(N)C(=[OH+])NCOC(C)=O | O | 221.8 |

## CCC1CC(C(F)(F)F)C(=O)O1

| ion formed | atom | proton affinity (kcal/mol) |
| --- | --- | --- |
| CCC1CC(C(F)(F)F)C(=[OH+])O1 | O | 195.9 |
| CCC1CC(C(F)(F)F)C(=O)[OH+]1 | O | 177.4 |

## O=C(O)C(CC1CO1)c1ccco1

| ion formed | atom | proton affinity (kcal/mol) |
| --- | --- | --- |
| OC(=[OH+])C(CC1CO1)c1ccco1 | O | 210.1 |
| O=C(O)C(CC1C[OH+]1)c1ccco1 | O | 208.2 |
| O=C([OH2+])C(CC1CO1)c1ccco1 | O | 189.5 |